**Bond lengths and angles (computed, isolated molecules, atoms numbered as in the SMILES, hydrogens last)**

CN(C)/C(CC(C)(C)C)=N\O

bond: length (Å)
C1-N2: 1.448
N2-C3: 1.450
N2-C4: 1.383
C4-C5: 1.508
C5-C6: 1.543
C6-C7: 1.528
C6-C8: 1.526
C6-C9: 1.528
C4=N10: 1.290
N10-O11: 1.419
C1-H12: 1.091
C1-H13: 1.085
C1-H14: 1.095
C3-H15: 1.092
C3-H16: 1.092
C3-H17: 1.084
C5-H18: 1.093
C5-H19: 1.090
C7-H20: 1.091
C7-H21: 1.092
C7-H22: 1.089
C8-H23: 1.091
C8-H24: 1.091
C8-H25: 1.091
C9-H26: 1.091
C9-H27: 1.092
C9-H28: 1.091
O11-H29: 0.959

angle: value (degrees)
C1-N2-C3: 113.8
C1-N2-C4: 119.7
C3-N2-C4: 122.5
N2-C4-C5: 118.8
N2-C4-N10: 128.0
C5-C4-N10: 113.0
C4-C5-C6: 115.9
C5-C6-C7: 112.2
C5-C6-C8: 110.0
C5-C6-C9: 107.1
C7-C6-C8: 109.6
C7-C6-C9: 108.5
C8-C6-C9: 109.3
C4-N10-O11: 113.1

CN(C)/C(CC1CCC1)=N/O

bond: length (Å)
C1-N2: 1.452
N2-C3: 1.451
N2-C4: 1.389
C4-C5: 1.503
C5-C6: 1.521
C6-C7: 1.545
C7-C8: 1.544
C8-C9: 1.544
C4=N10: 1.288
N10-O11: 1.420
C9-C6: 1.546
C1-H12: 1.086
C1-H13: 1.088
C1-H14: 1.097
C3-H15: 1.085
C3-H16: 1.088
C3-H17: 1.095
C5-H18: 1.089
C5-H19: 1.091
C6-H20: 1.092
C7-H21: 1.088
C7-H22: 1.091
C8-H23: 1.087
C8-H24: 1.089
C9-H25: 1.088
C9-H26: 1.088
O11-H27: 0.959

angle: value (degrees)
C1-N2-C3: 112.8
C1-N2-C4: 117.6
C3-N2-C4: 115.9
N2-C4-C5: 118.6
N2-C4-N10: 116.9
C5-C4-N10: 124.5
C4-C5-C6: 113.7
C5-C6-C7: 118.2
C5-C6-C9: 120.2
C7-C6-C9: 87.9
C6-C7-C8: 88.0
C7-C8-C9: 88.0
C8-C9-C6: 88.0
C4-N10-O11: 111.1

CN(C)/C(CC1CCC1)=N\O

bond: length (Å)
C1-N2: 1.456
N2-C3: 1.448
N2-C4: 1.391
C4-C5: 1.504
C5-C6: 1.520
C6-C7: 1.546
C7-C8: 1.544
C8-C9: 1.545
C4=N10: 1.287
N10-O11: 1.413
C9-C6: 1.545
C1-H12: 1.082
C1-H13: 1.090
C1-H14: 1.097
C3-H15: 1.086
C3-H16: 1.089
C3-H17: 1.097
C5-H18: 1.091
C5-H19: 1.089
C6-H20: 1.092
C7-H21: 1.088
C7-H22: 1.091
C8-H23: 1.087
C8-H24: 1.089
C9-H25: 1.088
C9-H26: 1.090
O11-H27: 0.959

angle: value (degrees)
C1-N2-C3: 112.5
C1-N2-C4: 117.7
C3-N2-C4: 118.3
N2-C4-C5: 120.7
N2-C4-N10: 125.1
C5-C4-N10: 114.2
C4-C5-C6: 111.2
C5-C6-C7: 118.4
C5-C6-C9: 118.1
C7-C6-C9: 88.2
C6-C7-C8: 88.3
C7-C8-C9: 88.3
C8-C9-C6: 88.3
C4-N10-O11: 112.4

CN(C)/C(C[C@@H]1CO1)=N/O

bond: length (Å)
C1-N2: 1.455
N2-C3: 1.451
N2-C4: 1.382
C4-C5: 1.502
C5-C6: 1.508
C6-C7: 1.458
C7-O8: 1.437
C4=N9: 1.290
N9-O10: 1.422
O8-C6: 1.431
C1-H11: 1.084
C1-H12: 1.089
C1-H13: 1.094
C3-H14: 1.088
C3-H15: 1.086
C3-H16: 1.095
C5-H17: 1.089
C5-H18: 1.090
C6-H19: 1.085
C7-H20: 1.082
C7-H21: 1.081
O10-H22: 0.959

angle: value (degrees)
C1-N2-C3: 112.7
C1-N2-C4: 118.6
C3-N2-C4: 115.9
N2-C4-C5: 118.9
N2-C4-N9: 117.6
C5-C4-N9: 123.2
C4-C5-C6: 114.4
C5-C6-C7: 123.4
C5-C6-O8: 117.1
C7-C6-O8: 59.6
C6-C7-O8: 59.3
C7-O8-C6: 61.1
C4-N9-O10: 110.6

CN(C)/C(C[C@@H]1CO1)=N\O

bond: length (Å)
C1-N2: 1.452
N2-C3: 1.460
N2-C4: 1.385
C4-C5: 1.507
C5-C6: 1.510
C6-C7: 1.459
C7-O8: 1.436
C4=N9: 1.290
N9-O10: 1.412
O8-C6: 1.431
C1-H11: 1.094
C1-H12: 1.087
C1-H13: 1.089
C3-H14: 1.094
C3-H15: 1.082
C3-H16: 1.089
C5-H17: 1.089
C5-H18: 1.089
C6-H19: 1.085
C7-H20: 1.082
C7-H21: 1.082
O10-H22: 0.959

angle: value (degrees)
C1-N2-C3: 111.5
C1-N2-C4: 118.1
C3-N2-C4: 117.7
N2-C4-C5: 120.9
N2-C4-N9: 126.0
C5-C4-N9: 113.1
C4-C5-C6: 113.3
C5-C6-C7: 122.1
C5-C6-O8: 117.6
C7-C6-O8: 59.6
C6-C7-O8: 59.2
C7-O8-C6: 61.2
C4-N9-O10: 112.6

CN(C)/C(CC=O)=N/O

bond: length (Å)
C1-N2: 1.456
N2-C3: 1.452
N2-C4: 1.384
C4-C5: 1.504
C5-C6: 1.510
C6=O7: 1.207
C4=N8: 1.287
N8-O9: 1.419
C1-H10: 1.096
C1-H11: 1.086
C1-H12: 1.088
C3-H13: 1.095
C3-H14: 1.088
C3-H15: 1.085
C5-H16: 1.090
C5-H17: 1.086
C6-H18: 1.102
O9-H19: 0.959

angle: value (degrees)
C1-N2-C3: 112.7
C1-N2-C4: 116.5
C3-N2-C4: 115.6
N2-C4-C5: 118.0
N2-C4-N8: 118.5
C5-C4-N8: 123.4
C4-C5-C6: 110.8
C5-C6-O7: 123.5
C4-N8-O9: 110.5